**Computed binding of pairs of molecules (isolated molecules, best geometry found, against the relaxed molecules far apart, ±0.4 kJ/mol)**

| pair | energy gained on contact (kJ/mol) | closest contact |
| --- | --- | --- |
| NCP with C1CCOC1 | 19.7 | H···O 2.07 Å |
| CN(C)C with COC | 15.4 | N···H 2.51 Å |
| ClC(Cl)Cl with C1CCCC1 | 13.8 | H···H 2.26 Å |
| Clc1ccccc1 with O=c1cc[nH]c(=O)[nH]1 | 30.6 | C···H 3.24 Å |
| CC#C[C@@H](C)O with OC=O | 46.2 | O···H 1.77 Å |
| N[C@@H](O)Cl with O | 29.8 | H···O 1.90 Å |
| Cl/C=C/CBr with c1cnc[nH]1 | 29.9 | H···N 2.42 Å |
| C=CC(=S)CBr with Br | 15.5 | H···H 2.35 Å |
| [F-] with N#Cc1ccccc1 | 102.4 | F···H 1.57 Å |
| O=CCO with CC | 8.2 | H···H 2.47 Å |
| OCC(Br)CO with CC(N)=O | 42.8 | H···O 1.78 Å |
| C=CC[SiH2]C[SiH3] with c1ccsc1 | 18.6 | H···C 2.74 Å |

22
NCP and C1CCOC1, energy gained on contact 19.7 kJ/mol
N -1.6553 0.1987 -1.1352
C -2.9920 0.1642 -0.5618
P -3.3119 1.0923 1.0228
H -0.9898 -0.1570 -0.4552
H -1.3935 1.1581 -1.3243
H -3.7114 0.5355 -1.2928
H -3.2649 -0.8741 -0.3705
H -2.7109 2.3083 0.6195
H -2.1566 0.6433 1.7035
C 2.0274 -0.4678 -0.9135
C 2.3767 0.4319 0.2745
C 1.2326 0.1678 1.2671
O 0.4863 -0.9428 0.7580
C 1.2836 -1.5966 -0.2253
H 2.9032 -0.8049 -1.4636
H 1.3537 0.0388 -1.6043
H 3.3296 0.1303 0.7066
H 2.4500 1.4821 0.0025
H 1.6083 -0.0722 2.2629
H 0.5439 1.0082 1.3504
H 1.9796 -2.2930 0.2543
H 0.6115 -2.1512 -0.8754

22
CN(C)C and COC, energy gained on contact 15.4 kJ/mol
C 1.4087 1.1056 0.2515
N 0.5815 0.5855 1.3254
C -0.7763 1.0816 1.1902
C 1.1299 0.9633 2.6127
H 1.4707 2.2057 0.2760
H 0.9923 0.8034 -0.7077
H 2.4182 0.7057 0.3397
H -1.1809 0.7768 0.2267
H -1.3986 0.6662 1.9822
H -0.8215 2.1807 1.2575
H 1.1754 2.0571 2.7398
H 0.5131 0.5523 3.4105
H 2.1384 0.5653 2.7154
C -0.3774 -1.8732 -0.9325
O -0.7432 -0.7751 -1.7414
C -1.3094 -1.2052 -2.9556
H 0.0311 -1.4752 -0.0068
H -1.2473 -2.5001 -0.7111
H 0.3762 -2.4896 -1.4333
H -1.5493 -0.3209 -3.5391
H -2.2238 -1.7813 -2.7813
H -0.6077 -1.8285 -3.5189

20
ClC(Cl)Cl and C1CCCC1, energy gained on contact 13.8 kJ/mol
Cl -3.6689 0.9174 -0.2743
C -2.6822 -0.4724 0.1608
Cl -3.0453 -1.8527 -0.8677
Cl -2.8839 -0.8840 1.8590
H -1.6465 -0.2065 0.0040
C 0.6947 1.0730 -0.9344
C 1.4748 1.2372 0.3676
C 0.9431 0.0874 1.2207
C 0.8322 -1.0885 0.2343
C 0.6945 -0.4463 -1.1711
H 1.1181 1.6279 -1.7695
H -0.3251 1.4409 -0.7890
H 1.3429 2.2141 0.8299
H 2.5417 1.0959 0.1784
H 1.5726 -0.1435 2.0783
H -0.0429 0.3545 1.6100
H -0.0016 -1.7483 0.4753
H 1.7324 -1.7000 0.2791
H -0.1969 -0.7837 -1.7002
H 1.5464 -0.7223 -1.7912